# Electron affinities of radicals, computed (gas phase, 298.15 K, from a machine-learned potential, ±0.5 kcal/mol)

{"radical": "N#C[CH]c1ccccc1", "anion": "N#C[CH-]c1ccccc1", "electron_affinity_kcal_per_mol": 45.2}
{"radical": "C#CC(C)=N[O]", "anion": "C#CC(C)=N[O-]", "electron_affinity_kcal_per_mol": 45.5}
{"radical": "[CH2]C(=O)OOCC(=C)C", "anion": "C=C(C)COOC([CH2-])=O", "electron_affinity_kcal_per_mol": 47.8}
{"radical": "[S]CC=CC1CC1", "anion": "[S-]CC=CC1CC1", "electron_affinity_kcal_per_mol": 48.0}
{"radical": "O=C1OC(Br)C[C]1F", "anion": "O=C1OC(Br)C[C-]1F", "electron_affinity_kcal_per_mol": 52.2}
{"radical": "[O]CC1CCC(Br)C1", "anion": "[O-]CC1CCC(Br)C1", "electron_affinity_kcal_per_mol": 52.3}
{"radical": "[C]#CC(C)=NO", "anion": "[C-]#CC(C)=NO", "electron_affinity_kcal_per_mol": 77.6}